A relaxed molecule: calculated positions (bohr); atoms in no particular order

atom x y z
C1 1.018 -1.824 2.050
H2 -1.548 -5.002 2.439
H3 4.301 0.663 1.990
H4 -5.044 3.298 -1.463
O5 -2.090 5.300 -3.318
H6 4.722 -2.224 0.365
C7 3.859 -1.347 2.022
H8 -0.495 2.008 -4.953
H9 1.997 2.439 -1.029
C10 -0.261 -0.875 -0.356
H11 0.528 -1.881 -1.985
O12 -1.033 3.239 1.282
C13 -4.008 3.373 -3.223
H14 1.278 -5.716 0.823
H15 1.303 -5.343 4.134
H16 -2.276 -1.322 -0.280
C17 -0.002 1.942 -0.814
C18 -1.334 2.705 -3.219
H19 -1.243 4.969 0.757
H20 4.745 -2.156 3.694
H21 -5.093 3.177 -4.943
H22 0.198 -0.796 3.640
C23 0.477 -4.630 2.386

Bonds of each atom but hydrogen, with their lengths:
C1: C7 2.881, C10 2.885, H22 2.063, C23 2.877
O5: C13 2.720, C18 2.705
C7: C1 2.881, H3 2.058, H6 2.064, H20 2.058
C10: C1 2.885, H11 2.071, H16 2.065, C17 2.866
O12: C17 2.672, H19 1.820
C13: H4 2.044, O5 2.720, C18 2.756, H21 2.043
C17: H9 2.071, C10 2.866, O12 2.672, C18 2.853
C18: O5 2.705, H8 2.049, C13 2.756, C17 2.853
C23: C1 2.877, H2 2.060, H14 2.065, H15 2.061

SMILES: CC(C)C[C@H](O)[C@H]1CO1

Atoms in the order of the SMILES: C23, C1, C7, C10, C17, O12, C18, C13, O5